Bond dissociation enthalpies, calculated (gas phase, 298.15 K, some bonds left out, ±2 kJ/mol)

O=CC1CCCC1Cc1ccccc1:

bond: radicals formed; bond dissociation enthalpy (kJ/mol)
C-C: O=CC1[CH]CCC1 + [CH2]c1ccccc1; 315.8
C-C: [CH]=O + [CH]1CCCC1Cc1ccccc1; 343.0
C-H: O=C[C]1CCCC1Cc1ccccc1 + [H]; 362.1
C-H: O=CC1CCCC1[CH]c1ccccc1 + [H]; 371.2
C-H: O=[C]C1CCCC1Cc1ccccc1 + [H]; 375.0
C-H: O=CC1CCC[C]1Cc1ccccc1 + [H]; 398.5
C-H: O=CC1C[CH]CC1Cc1ccccc1 + [H]; 406.4
C-H: O=CC1CC[CH]C1Cc1ccccc1 + [H]; 407.0
C-H: O=CC1[CH]CCC1Cc1ccccc1 + [H]; 407.2
C-C: [CH2]C1CCCC1C=O + [c]1ccccc1; 435.8
C-H: O=CC1CCCC1Cc1[c]cccc1 + [H]; 470.1
C-H: O=CC1CCCC1Cc1c[c]ccc1 + [H]; 471.0
C-H: O=CC1CCCC1Cc1cc[c]cc1 + [H]; 472.8

O=CC1CCCC1Cl:

C-C: [CH]=O + ClC1[CH]CCC1; 329.4
C-Cl: O=CC1[CH]CCC1 + [Cl]; 345.7
C-H: O=C[C]1CCCC1Cl + [H]; 362.5
C-H: O=[C]C1CCCC1Cl + [H]; 374.5
C-H: O=CC1CCC[C]1Cl + [H]; 395.9
C-H: O=CC1CC[CH]C1Cl + [H]; 402.8
C-H: O=CC1[CH]CCC1Cl + [H]; 403.8
C-H: O=CC1C[CH]CC1Cl + [H]; 405.8

O=CC1CCCC1c1ccccc1:

C-C: [CH]=O + [CH]1CCCC1c1ccccc1; 336.8
C-H: O=CC1CCC[C]1c1ccccc1 + [H]; 349.0
C-H: O=C[C]1CCCC1c1ccccc1 + [H]; 358.1
C-H: O=[C]C1CCCC1c1ccccc1 + [H]; 373.5
C-H: O=CC1[CH]CCC1c1ccccc1 + [H]; 405.5
C-H: O=CC1CC[CH]C1c1ccccc1 + [H]; 407.0
C-H: O=CC1C[CH]CC1c1ccccc1 + [H]; 409.3
C-C: O=CC1[CH]CCC1 + [c]1ccccc1; 416.5
C-H: O=CC1CCCC1c1[c]cccc1 + [H]; 467.3
C-H: O=CC1CCCC1c1c[c]ccc1 + [H]; 470.3
C-H: O=CC1CCCC1c1cc[c]cc1 + [H]; 472.4

O=NOC1CCCC1:

N-O: [N]=O + [O]C1CCCC1; 171.6
C-O: [O]N=O + [CH]1CCCC1; 246.7
C-H: O=NOC1C[CH]CC1 + [H]; 404.4
C-H: O=NOC1[CH]CCC1 + [H]; 406.0

O=NOC1CCCC1Br:

N-O: [N]=O + [O]C1CCCC1Br; 169.9
C-O: [O]N=O + BrC1[CH]CCC1; 230.7
C-Br: O=NOC1[CH]CCC1 + [Br]; 288.5
C-H: O=NOC1CC[CH]C1Br + [H]; 395.4
C-H: O=NOC1CCC[C]1Br + [H]; 402.6
C-H: O=NOC1C[CH]CC1Br + [H]; 408.4
C-H: O=NOC1[CH]CCC1Br + [H]; 408.9

O=P(O)(O)C1CCCC1:

C-P: O=[P](O)O + [CH]1CCCC1; 373.2
C-H: O=P(O)(O)[C]1CCCC1 + [H]; 394.8
C-H: O=P(O)(O)C1[CH]CCC1 + [H]; 403.3
C-H: O=P(O)(O)C1C[CH]CC1 + [H]; 405.2
O-H: [O]P(=O)(O)C1CCCC1 + [H]; 479.2
O-P: O=[P](O)C1CCCC1 + [OH]; 506.0